Geometry, calculated (isolated molecules, Å, at the energy minimum)

32
C10H13F4N3O2
H 3.0547 -0.3176 -1.7489
N -1.9680 -0.6949 2.7300
C -1.2120 -0.9588 1.5127
H -0.2182 -1.3088 1.7832
C 0.0712 -1.6678 -3.1851
H 1.9741 0.9995 -2.1830
C 0.8993 1.0415 0.9489
C -3.0682 0.1022 -0.4997
O 1.4239 -1.5448 -0.0470
H 1.3946 0.2432 1.5063
H 3.6187 1.8655 -0.6234
H -1.9256 -1.4917 3.3486
C 0.4755 -1.1348 -2.1832
C 2.2800 0.3488 -1.3654
C -1.0432 0.3479 0.7559
H 3.3810 0.5295 0.4887
C 2.8696 1.1935 -0.2093
H -2.9428 -0.5378 2.5124
H 1.7436 -2.2966 -0.5515
N -0.3978 1.4129 1.5230
F -2.3759 -0.6241 -1.3785
H -0.3167 -2.1242 -4.0622
C 0.1525 0.4433 -0.2396
O -2.2958 0.8626 0.2813
H -1.6470 -1.7162 0.8557
H 1.4866 2.7043 0.0005
F -0.1524 1.4431 -1.1411
F -3.8191 -0.7661 0.2062
H -0.5071 1.3045 2.5243
N 1.9100 1.9890 0.5829
F -3.9011 0.8857 -1.1612
C 1.0558 -0.5328 -0.9816
SMILES: C#C[C@@]1(O)CCN[C@H]2N[C@@](CN)(OC(F)(F)F)[C@@]21F

26
C9H11ClF3NO
Cl -1.0120 -1.4056 -1.7229
N 1.3937 1.3656 -0.6830
C 0.7365 -0.4153 0.8840
C -0.7577 -0.0155 0.6867
C 0.5092 1.4956 -1.8411
H -0.8066 1.0108 1.0543
C -0.9556 1.3243 -1.4801
F -1.2472 -0.8788 2.8445
C -1.3431 0.0538 -0.7305
H 1.3006 -4.0580 1.4466
H -1.5444 1.3664 -2.3972
O 1.2146 0.2894 2.0236
C 0.9330 -1.8452 1.1342
H -1.2681 2.1606 -0.8500
F -2.8785 -0.0970 1.6809
H -2.4257 0.0593 -0.6311
C 1.1413 -3.0200 1.2910
H 0.7762 0.7734 -2.6216
H 0.6375 2.4937 -2.2589
H 1.4460 -0.7084 -1.1461
H 1.3336 1.1984 1.7205
F -2.0075 -1.9928 1.1674
C -1.7112 -0.7691 1.6047
H 2.2779 1.8012 -0.8979
C 1.6170 -0.0266 -0.3122
H 2.6408 -0.1603 0.0342
SMILES: C#C[C@@]1(O)CNCC[C@@H](Cl)[C@H]1C(F)(F)F

26
C9H11ClF3NO
H 0.3217 2.5157 -1.7082
O -1.7532 -1.4268 0.3024
N -1.3943 1.1699 0.8641
H -1.9897 1.5475 1.5835
H 1.1665 1.6604 -0.4424
C -0.0742 0.4198 -1.6369
H 0.5250 0.3884 -2.5394
C -0.4395 0.2309 1.4205
H 1.1304 -3.7224 2.6268
C 0.2012 1.7495 -0.9425
Cl -1.7516 0.3637 -2.2761
F 2.4052 -0.5296 -1.8878
H -2.2155 -0.5867 0.1504
F 2.1761 -2.2691 -0.6649
C -0.4166 -1.0439 0.5390
H -0.4103 3.0450 0.6301
C 0.2055 -2.1191 1.3207
C -0.8584 2.2407 0.0348
H -0.7920 -0.0928 2.3976
H -0.0460 -1.7045 -1.4467
H 0.5656 0.6376 1.5449
C 0.6938 -2.9619 2.0281
H -1.6907 2.6662 -0.5244
F 2.3517 -0.3268 0.2500
C 1.8072 -0.9960 -0.7782
C 0.2820 -0.8557 -0.8454
SMILES: C#C[C@@]1(O)CNCC[C@H](Cl)[C@H]1C(F)(F)F

37
C14H16F2N2O2S
C -2.8687 -1.7919 -1.6046
H 1.3784 2.8420 2.5129
H 0.3611 -1.2100 0.8874
C -1.6790 -2.4486 -2.2886
C -0.2500 0.7967 1.3456
H -0.2217 1.2135 3.4881
H 1.5594 -3.2897 -3.1321
H -1.8895 -2.2583 0.9017
H 3.6418 1.9139 -0.6374
C 1.4810 2.5394 1.4740
H -0.4559 -1.0601 2.4099
H 0.0495 2.0702 -2.9202
C 1.9138 0.7800 0.0629
N 0.5588 -1.9766 -1.8222
C -0.7667 -1.7416 -1.5898
C -1.7909 -0.9629 -0.7864
C -0.8452 1.3951 2.6123
N 1.1795 1.1156 1.3040
H 0.8348 3.1698 0.8470
F -2.0768 0.8697 2.8504
C 3.1939 1.5842 0.2979
H 3.8848 0.9398 0.8411
O 2.2639 -0.5629 -0.0546
C 1.1892 1.2594 -1.1346
H -2.6419 -0.6927 1.1643
H -0.7826 1.2595 0.5022
C -1.7801 -1.1865 0.7158
H -3.4700 -2.4549 -0.9854
C -0.4794 -0.7234 1.3718
O 2.8252 2.6992 1.0851
C 0.5714 1.6961 -2.0739
H 1.7277 -1.0047 -0.7407
H -1.8174 0.0973 -1.0390
F -1.0351 2.7367 2.4899
H -3.5116 -1.1971 -2.2494
S -0.8809 -3.5137 -3.3583
C 0.6293 -2.9024 -2.7472
SMILES: C#C[C@@]1(O)COCN1[C@@H](CC[C@@H]1Cc2scnc21)C(F)F

37
C14H16F2N2O2S
H 0.7381 1.5499 5.1732
C 2.6443 0.5832 1.5165
H -0.8796 -0.1792 -4.2645
H -0.0279 -1.7284 -4.0234
H -1.4618 -1.1364 1.1398
C -3.2336 -2.1088 -0.9382
C -1.8655 -1.5421 -2.8164
C 2.0322 -0.1552 -0.7794
H 0.7664 2.6846 1.2188
H -4.0081 -2.4798 -0.2851
C 0.1902 2.0925 0.4954
C -0.6682 -0.9806 -3.5594
C -1.7697 1.3916 1.4689
C -0.1513 -0.5007 -2.1334
C -1.4162 -1.1551 -1.6039
H 1.0818 -2.0388 -1.2543
H 2.1109 0.8405 -1.2202
H 2.3462 0.7990 2.5371
H -0.1755 0.5866 -2.0546
N -2.1719 -1.4705 -0.5093
C -0.6262 0.4321 1.8666
H 3.0481 -0.5494 -0.7411
F 3.7083 -0.2667 1.5532
F 3.0911 1.7455 0.9545
C -0.0689 0.8294 3.1803
C 0.3603 1.2233 4.2359
C 1.2093 -1.0502 -1.7022
C 1.5391 -0.0290 0.6622
H -2.2320 1.8551 2.3380
S -3.3574 -2.3527 -2.6543
H 0.5120 2.3486 -0.5130
H 1.8064 -1.1975 -2.6048
H 1.3578 -1.0256 1.0728
N 0.2689 0.6690 0.7343
O -0.9994 -0.9004 1.9711
O -1.1863 2.3874 0.6362
H -2.5120 0.8289 0.9027
SMILES: C#C[C@@]1(O)COCN1[C@@H](CC[C@H]1Cc2scnc21)C(F)F

37
C14H16F2N2O2S
F 3.1583 1.5947 -1.0586
H 2.0330 -0.1884 -2.4248
H 1.3590 -1.5819 -1.6157
C -2.7110 -0.4072 -2.4342
H 2.1793 -2.1873 0.3002
C 1.5805 -1.7549 1.0941
H -3.3324 -1.2960 -2.3489
H -1.2698 -1.3719 -1.0188
C -1.9218 0.7145 -0.8381
H 2.2879 0.5190 3.1012
C -1.3514 -0.4658 -1.6181
H -0.1168 0.7872 -2.8338
F 3.6946 -0.4320 -0.4590
C -2.8161 2.3886 0.1922
H -2.9476 3.2036 0.8866
H 0.8519 1.1356 -0.4275
H 1.3144 -0.8163 3.7783
C 1.6846 -0.3547 2.8624
N 0.7976 -0.6251 0.6510
C -1.8082 -0.9008 2.8849
H -2.7233 -1.2804 3.2665
O 0.4821 1.4523 1.8332
C -3.0827 0.7480 -1.5259
C -0.1010 -0.2393 -2.4561
C 1.2314 -0.5082 -1.7587
C 1.3951 0.1924 -0.4077
O 2.4572 -1.2717 2.1087
H 3.0556 0.9495 0.8245
C 2.8467 0.5966 -0.1815
N -1.7362 1.6471 0.1471
H -0.3201 1.6820 1.3193
H -2.5785 -0.1420 -3.4818
H -0.1562 -0.8930 -3.3301
H 0.9099 -2.5064 1.5217
C -0.7756 -0.4590 2.4474
C 0.5065 0.0684 1.9374
S -4.0772 2.0027 -0.9376
SMILES: C#C[C@@]1(O)COCN1[C@H](CC[C@@H]1Cc2scnc21)C(F)F